**Enthalpies of homolysis of COP(=O)(CC(O)CSC)OC (calculated, isolated molecules, 298.15 K, machine-learned potential, ±0.02 eV)**

bond,radicals formed,enthalpy of homolysis (eV)
C-O,[CH3] + COP([O])(=O)CC(O)CSC,3.922
O-P,C[O] + CO[P](=O)CC(O)CSC,4.717
C-P,CO[P](=O)OC + [CH2]C(O)CSC,4.024
C-C,[CH2]P(=O)(OC)OC + CSC[CH]O,3.730
C-O,COP(=O)(C[CH]CSC)OC + [OH],4.089
C-C,COP(=O)(C[CH]O)OC + [CH2]SC,3.343
C-S,[CH2]C(O)CP(=O)(OC)OC + C[S],3.154
C-S,COP(=O)(CC(O)C[S])OC + [CH3],3.119
C-H,[CH2]OP(=O)(CC(O)CSC)OC + [H],4.297
C-H,COP(=O)([CH]C(O)CSC)OC + [H],4.290
C-H,COP(=O)(C[C](O)CSC)OC + [H],3.983
O-H,COP(=O)(CC([O])CSC)OC + [H],4.677
C-H,COP(=O)(CC(O)[CH]SC)OC + [H],4.023
C-H,[CH2]SCC(O)CP(=O)(OC)OC + [H],4.050